Enthalpies of isomers of C12H14O4, computed (gas phase, 298.15 K, machine-learned potential, ±0.7 kcal/mol)

isomer: relative enthalpy (kcal/mol)
- COC[C@H]1C(=O)OC[C@@H]1Oc1ccccc1: 0.0
- C=C[C@H](OC(=O)CCC(C)=O)c1ccco1: 7.6
- C=C[C@H](OC/C=C/CC(=O)O)c1ccco1: 26.9